## Reaction thermochemistry, computed (isolated molecules, 298.15 K, ±3 kJ/mol)

| reaction | type | heat of reaction (kJ/mol) |
| --- | --- | --- |
| CC(=O)NPCOc1ccccc1 + water (O) -> acetic acid (CC(=O)O) + NPCOc1ccccc1 | hydrolysis of the C(=O)-N bond | 8 |
| CC(=O)NPCOc1ccccc1 + nitric acid (O[N+](=O)[O-]) -> CC(=O)NPCOc1ccc([N+](=O)[O-])cc1 + water (O) | nitration of the aromatic ring with nitric acid | -132 |
| CC(=O)OCPBr + methane (C) -> ethane (CC) + O=COCPBr | exchange of groups with methane | 45 |
| CC(=O)OCPBr + water (O) -> acetic acid (CC(=O)O) + OCPBr | hydrolysis of the C(=O)-O bond | 10 |
| CC(=O)OCPC(=O)O + methane (C) -> ethane (CC) + O=COCPC(=O)O | exchange of groups with methane | 43 |
| CC(=O)OCPC(=O)O + chlorine (ClCl) -> CC(=O)OC(Cl)PC(=O)O + hydrogen chloride (Cl) | chlorination of a saturated carbon | -113 |
| CC(=O)OCPOC(F)(F)F + chlorine (ClCl) -> O=C(CCl)OCPOC(F)(F)F + hydrogen chloride (Cl) | chlorination of a saturated carbon | -88 |
| CC(=O)OCPOC(F)(F)F + water (O) -> acetic acid (CC(=O)O) + OCPOC(F)(F)F | hydrolysis of the C(=O)-O bond | 18 |
| CC(=O)OCPOc1ccccc1 + nitric acid (O[N+](=O)[O-]) -> CC(=O)OCPOc1ccccc1[N+](=O)[O-] + water (O) | nitration of the aromatic ring with nitric acid | -106 |
| CC(=O)OCPOc1ccccc1 + nitric acid (O[N+](=O)[O-]) -> CC(=O)OCPOc1cccc([N+](=O)[O-])c1 + water (O) | nitration of the aromatic ring with nitric acid | -125 |
| CC(=O)OPCC(C)C + chlorine (ClCl) -> CC(=O)OPCC(C)(C)Cl + hydrogen chloride (Cl) | chlorination of a saturated carbon | -137 |
| CC(=O)OPCC(C)C + chlorine (ClCl) -> CC(=O)OPC(Cl)C(C)C + hydrogen chloride (Cl) | chlorination of a saturated carbon | -120 |
| CC(=O)OPC[N+](=O)[O-] + 3 hydrogen ([H][H]) -> CC(=O)OPCN + 2 water (O) | reduction of the nitro group with hydrogen | -432 |
| CC(=O)OPC[N+](=O)[O-] + methane (C) -> ethane (CC) + O=COPC[N+](=O)[O-] | exchange of groups with methane | 48 |
| CC(=O)PCc1ccc([N+](=O)[O-])cc1 + methanol (CO) -> COC(C)(O)PCc1ccc([N+](=O)[O-])cc1 | addition of methanol to the carbonyl group | -20 |
| CC(=O)PCc1ccc([N+](=O)[O-])cc1 + 3 hydrogen ([H][H]) -> CC(=O)PCc1ccc(N)cc1 + 2 water (O) | reduction of the nitro group with hydrogen | -454 |